Calculated reaction enthalpies from bond strengths (gas phase, 298.15 K, bond dissociation enthalpies in kJ/mol, ±2 kJ/mol)

Cc1ccc(C2C=CCOO2)cc1 + Cl (hydrogen chloride) → Clc1ccc(C2C=CCOO2)cc1 + C (methane)
Broken: C-C in Cc1ccc(C2C=CCOO2)cc1 433, Cl-H in Cl (hydrogen chloride) 431
Formed: C-Cl in Clc1ccc(C2C=CCOO2)cc1 406, C-H in C (methane) 438
ΔH = 864 - 844 = 20 kJ/mol

NC(=O)C1CCC(CO)C1 + Cl (hydrogen chloride) → NC(=O)C1(Cl)CCC(CO)C1 + [H][H] (hydrogen)
Broken: C-H in NC(=O)C1CCC(CO)C1 386, Cl-H in Cl (hydrogen chloride) 431
Formed: C-Cl in NC(=O)C1(Cl)CCC(CO)C1 328, H-H in [H][H] (hydrogen) 435
ΔH = 817 - 763 = 54 kJ/mol

CC(=O)Nc1nc(N(C)C)c[nH]1 + [H][H] (hydrogen) → C (methane) + CN(C)c1c[nH]c(NC=O)n1
Broken: C-C in CC(=O)Nc1nc(N(C)C)c[nH]1 381, H-H in [H][H] (hydrogen) 435
Formed: C-H in C (methane) 438, C-H in CN(C)c1c[nH]c(NC=O)n1 403
ΔH = 816 - 841 = -25 kJ/mol